Calculated electron affinities of radicals (isolated molecules, 298.15 K, ±0.5 kcal/mol)

| radical | anion | electron affinity (kcal/mol) |
| --- | --- | --- |
| NCCCO[O] | NCCCO[O-] | 31.1 |
| NCCNC(=O)[CH]C(F)(F)F | NCCNC(=O)[CH-]C(F)(F)F | 57.6 |
| [O]B(O)N1CCCNC1 | [O-]B(O)N1CCCNC1 | 71.1 |
| NCC[N]C(=O)CC(F)(F)F | NCC[N-]C(=O)CC(F)(F)F | 74.5 |